## Computed electron affinities of radicals (isolated molecules, 298.15 K, from a machine-learned potential, ±0.4 kcal/mol)

| radical | anion | electron affinity (kcal/mol) |
| --- | --- | --- |
| [S]COCBr | [S-]COCBr | 61.9 |